**Computed vibrations (isolated molecules, harmonic)**

O[C@H]1CS[C@H]2CCN[C@]12C(F)(F)F, C7H10F3NOS

Vibrational wavenumbers, cm⁻¹: 57, 135, 141, 146, 196, 229, 254, 286, 308, 356, 370, 391, 438, 493, 509, 527, 545, 594, 625, 656, 743, 764, 822, 860, 878, 894, 931, 974, 1032, 1055, 1058, 1096, 1130, 1141, 1165, 1172, 1198, 1211, 1220, 1247, 1251, 1273, 1293, 1306, 1322, 1361, 1364, 1400, 1441, 1459, 1494, 1516, 1540, 3036, 3044, 3082, 3094, 3096, 3099, 3139, 3152, 3574, 3827
Zero-point energy: 111.5 kcal/mol
Entropy at 298.15 K (vibrations below 60 cm^-1 counted as 60): 436.8 J/(mol K)
Rotational constants (GHz): 0.871, 0.831, 0.652

O[C@H]1CS[C@H]2CCN[C@@]12C(F)(F)F, C7H10F3NOS

Vibrational wavenumbers, cm⁻¹: 73, 80, 152, 178, 195, 200, 264, 306, 319, 354, 370, 381, 434, 465, 485, 557, 577, 588, 663, 702, 740, 756, 790, 869, 909, 939, 951, 984, 1015, 1027, 1072, 1093, 1105, 1126, 1135, 1184, 1200, 1205, 1217, 1232, 1248, 1271, 1289, 1304, 1339, 1349, 1363, 1400, 1427, 1462, 1487, 1493, 1535, 3004, 3054, 3065, 3069, 3101, 3116, 3133, 3141, 3554, 3828
Zero-point energy: 111.4 kcal/mol
Entropy at 298.15 K (vibrations below 60 cm^-1 counted as 60): 437.8 J/(mol K)
Rotational constants (GHz): 0.998, 0.686, 0.595

O[C@H]1CS[C@@H]2CCN[C@]12C(F)(F)F, C7H10F3NOS

Vibrational wavenumbers, cm⁻¹: 63, 75, 137, 173, 180, 215, 274, 298, 335, 343, 376, 404, 446, 474, 530, 570, 586, 631, 665, 674, 723, 750, 776, 838, 884, 899, 946, 970, 988, 1016, 1058, 1076, 1089, 1134, 1153, 1169, 1205, 1218, 1221, 1232, 1246, 1261, 1296, 1300, 1331, 1344, 1352, 1380, 1425, 1476, 1482, 1492, 1524, 3044, 3062, 3087, 3113, 3115, 3120, 3127, 3152, 3573, 3756
Zero-point energy: 111.3 kcal/mol
Entropy at 298.15 K (vibrations below 60 cm^-1 counted as 60): 439.3 J/(mol K)
Rotational constants (GHz): 1.040, 0.726, 0.572

[N-]=[N+]=NC(=O)CC(=O)OCCc1ccccc1, C11H11N3O3

Vibrational wavenumbers, cm⁻¹: 21, 28, 41, 48, 69, 74, 118, 129, 165, 194, 212, 248, 352, 369, 392, 412, 430, 499, 502, 562, 580, 590, 613, 628, 703, 712, 768, 780, 803, 847, 862, 891, 925, 967, 974, 989, 998, 1007, 1020, 1044, 1050, 1088, 1114, 1142, 1173, 1199, 1204, 1225, 1236, 1241, 1275, 1314, 1323, 1334, 1363, 1377, 1414, 1459, 1484, 1489, 1514, 1534, 1633, 1655, 1772, 1810, 2218, 3051, 3064, 3094, 3100, 3121, 3158, 3166, 3178, 3187, 3196, 3207
Zero-point energy: 134.0 kcal/mol
Entropy at 298.15 K (vibrations below 60 cm^-1 counted as 60): 532.9 J/(mol K)
Rotational constants (GHz): 0.591, 0.459, 0.308

CS(=O)(=O)c1nc(NCNB(O)O)n[nH]1, C4H10BN5O4S

Vibrational wavenumbers, cm⁻¹: 21, 26, 39, 62, 94, 101, 123, 168, 206, 252, 273, 283, 302, 328, 347, 398, 419, 448, 464, 504, 515, 555, 566, 597, 614, 640, 676, 702, 759, 777, 789, 833, 957, 974, 981, 992, 1018, 1051, 1064, 1095, 1151, 1170, 1187, 1253, 1290, 1352, 1355, 1376, 1392, 1393, 1432, 1456, 1462, 1469, 1489, 1501, 1538, 1558, 1611, 3062, 3102, 3156, 3169, 3181, 3595, 3646, 3658, 3910, 3917
Zero-point energy: 117.0 kcal/mol
Entropy at 298.15 K (vibrations below 60 cm^-1 counted as 60): 526.4 J/(mol K)
Rotational constants (GHz): 1.113, 0.250, 0.234

CON(CCl)C(=O)O, C3H6ClNO3

Vibrational wavenumbers, cm⁻¹: 74, 89, 100, 119, 201, 301, 317, 399, 490, 553, 578, 619, 718, 784, 790, 915, 1056, 1112, 1182, 1188, 1226, 1259, 1321, 1332, 1459, 1464, 1472, 1493, 1515, 1812, 3040, 3121, 3131, 3161, 3210, 3804
Zero-point energy: 64.9 kcal/mol
Entropy at 298.15 K (vibrations below 60 cm^-1 counted as 60): 390.4 J/(mol K)
Rotational constants (GHz): 2.159, 1.407, 0.985